## Enthalpies of isomers, computed (isolated molecules, 298.15 K, from a machine-learned potential, ±1.4 kJ/mol)

### C19H22ClNO2S

| isomer | ΔH relative to the lowest isomer listed (kJ/mol) |
| --- | --- |
| O=S(=O)(N[C@H]1CC[C@H](Cl)C1)c1ccccc1CCc1ccccc1 | 1 |
| O=S(=O)(N[C@H]1CC[C@@H](Cl)C1)c1ccccc1CCc1ccccc1 | 0 |

### C12H9F3

| isomer | ΔH relative to the lowest isomer listed (kJ/mol) |
| --- | --- |
| C#C/C=C/Cc1ccc(C(F)(F)F)cc1 | 3 |
| C#C/C=C\Cc1ccc(C(F)(F)F)cc1 | 0 |

### C6H10O5

| isomer | ΔH relative to the lowest isomer listed (kJ/mol) |
| --- | --- |
| O=C(OCCO)OC[C@H]1CO1 | 192 |
| CO[C@](O)(CC=O)CC(=O)O | 60 |
| CC(=O)O[C@H](O)C(=O)CCO | 48 |
| CO[C@H](CC(=O)O)OC(C)=O | 8 |
| COC(=O)[C@H](CO)CC(=O)O | 0 |

### C5H7ClO

| isomer | ΔH relative to the lowest isomer listed (kJ/mol) |
| --- | --- |
| COCC#CCCl | 200 |
| OCCC#CCCl | 145 |
| C=CO[C@H](Cl)C=C | 114 |
| C=C(Cl)/C=C/OC | 102 |
| C/C(C=O)=C\CCl | 25 |
| CC(=O)C/C=C\Cl | 16 |
| CC(=O)/C(C)=C/Cl | 1 |
| C=CCCC(=O)Cl | 0 |